Computed bond strengths of C=C(Cl)C=CC1CO1 (gas phase, 298.15 K, machine-learned potential, ±0.5 kcal/mol)

bond: radicals formed | bond dissociation enthalpy (kcal/mol)
C-C: C=[C]Cl + [CH]=CC1CO1 | 115.9
C-H: [CH]=C(Cl)C=CC1CO1 + hydrogen atom, [H] | 112.8
C-H: C=C(Cl)C=[C]C1CO1 + hydrogen atom, [H] | 111.0
C-C: [CH]=CC(=C)Cl + [CH]1CO1 | 109.7
C-H: C=C(Cl)[C]=CC1CO1 + hydrogen atom, [H] | 105.5
C-H: C=C(Cl)C=CC1[CH]O1 + hydrogen atom, [H] | 103.9
C-H: C=C(Cl)C=C[C]1CO1 + hydrogen atom, [H] | 87.7
C-Cl: C=[C]C=CC1CO1 + chlorine atom, [Cl] | 85.5